Isomers, calculated (isolated molecules, 298.15 K)

**C18H24O3 (±1.3 kJ/mol)**

isomer: ΔH relative to the lowest isomer listed (kJ/mol)
COc1ccc(C(=O)O[C@H]2CC[C@H]3C[C@@H](C)CC[C@@H]32)cc1: 0.0
COc1ccc(C(=O)O[C@H]2CC[C@@H]3C[C@H](C)CC[C@H]32)cc1: 0.2
COc1ccc(C(=O)O[C@H]2CC[C@H]3C[C@H](C)CC[C@@H]32)cc1: 7.8
COc1ccc(C(=O)O[C@H]2CC[C@H]3C[C@@H](C)CC[C@H]32)cc1: 15.3

**C11H17N5O (±3 kJ/mol)**

NCC1(NC(=O)Nc2ccccc2)NCCN1: 0.0
CN(C)[C@]1(NC(=O)c2ccncn2)CCCN1: 68.5
O=C(c1nnn[nH]1)[C@H]1CCC[C@H]2CNCC[C@@H]21: 156.8
N[C@H]1CC[C@H](/N=N/c2ccncc2)[C@@H](NO)C1: 322.9

**C13H13NO4 (±1.2 kJ/mol)**

C=C(C)[C@H]1COC(=O)[C@@H]1c1ccc([N+](=O)[O-])cc1: 0.0
C=C(C)[C@H]1COC(=O)[C@H]1c1ccc([N+](=O)[O-])cc1: 3.1

**C8H7BClF2N3O5 (±1.3 kJ/mol)**

C=C(Cl)c1nnoc1B(O)O/C(=N\O)C(=O)CC(F)F: 0.0
C=C(Cl)c1nnoc1B(O)O/C(=N/O)C(=O)CC(F)F: 16.8

**C9H14N4O3S (±1.1 kJ/mol)**

CNC(=O)c1csc([C@H](C)CNO/C=N/O)n1: 0.0
CNC(=O)c1csc([C@H](C)CNO/C=N\O)n1: 0.6

**C10H10N2 (±2 kJ/mol)**

c1cc2cc3c(cc2[nH]1)NCC3: 0.0
CNc1ccc2ncccc2c1: 2.4
C=Cc1c[nH]c2cc(N)ccc12: 30.5
C/C(C#N)=C/c1ccc(N)cc1: 41.8
N#CC/C=C/c1ccc(N)cc1: 58.2
NNc1ccc2ccccc2c1: 65.4
N#Cc1ccc([C@H]2CCN2)cc1: 120.4
C#CC[C@H]1N[C@@H]1c1ccncc1: 285.9

**C4H8O3S (±0.8 kJ/mol)**

CO[C@H]1O[C@@H]1[S@](C)=O: 0.0
CO[C@H]1O[C@@H]1[S@@](C)=O: 4.8
CO[C@H]1O[C@H]1[S@](C)=O: 7.9
CO[C@H]1O[C@H]1[S@@](C)=O: 8.7

**C7H13NO2S (±0.9 kJ/mol)**

CS[C@@H]1CC[C@@H]([N+](=O)[O-])CC1: 0.0
CS[C@@H]1CC[C@H]([N+](=O)[O-])CC1: 2.9